# Computed electron affinities of radicals (isolated molecules, 298.15 K, ±0.5 kcal/mol)

radical: anion, electron affinity (kcal/mol)
- CS[C]1COC1=O: CS[C-]1COC1=O, 46.1
- Cc1ccc([C]2COC2=O)cc1: Cc1ccc([C-]2COC2=O)cc1, 47.9
- N#C[CH]C1COC1=O: N#C[CH-]C1COC1=O, 49.1
- C[Si](C)(C)[C]1COC1=O: C[Si](C)(C)[C-]1COC1=O, 52.7
- O=C(O)[CH]C1COC1=O: O=C(O)[CH-]C1COC1=O, 54.7
- N#CC[C]1COC1=O: N#CC[C-]1COC1=O, 55.8
- O=C(O)C[C]1COC1=O: O=C(O)C[C-]1COC1=O, 59.2
- N#Cc1ccc([C]2COC2=O)cc1: N#Cc1ccc([C-]2COC2=O)cc1, 64.8
- NC(=O)[C]1COC1=O: NC(=O)[C-]1COC1=O, 67.0
- O=C(O)[C]1COC1=O: O=C(O)[C-]1COC1=O, 76.1
- [NH]C(=O)C1COC1=O: [NH-]C(=O)C1COC1=O, 79.7
- [O]C(=O)CC1COC1=O: O=C([O-])CC1COC1=O, 92.1
- [O]C(=O)C1COC1=O: O=C([O-])C1COC1=O, 94.7